Heats of reaction, calculated (gas phase, 298.15 K, ±0.6 kcal/mol):

| reaction | type | reaction enthalpy (kcal/mol) |
| --- | --- | --- |
| O=[N+]([O-])C1CCC(F)C1 + ClCl → O=[N+]([O-])C1CCC(F)(Cl)C1 + Cl | chlorination of a saturated carbon | -30.5 |
| O=[N+]([O-])C1CCC(F)C1 + ClCl → O=[N+]([O-])C1CC(F)C(Cl)C1 + Cl | chlorination of a saturated carbon | -27.8 |
| O=[N+]([O-])C1CCC(O)C1 → O=[N+]([O-])C1CC=CC1 + O | loss of water | 11.1 |
| O=[N+]([O-])C1CCC(O)C1 → O=C1CCC([N+](=O)[O-])C1 + [H][H] | loss of hydrogen from the alcohol | 14.7 |
| O=[N+]([O-])C1CCC(c2ccccc2)C1 + ClCl → O=[N+]([O-])C1CC(c2ccccc2)CC1Cl + Cl | chlorination of a saturated carbon | -29.0 |
| O=[N+]([O-])C1CCC(c2ccccc2)C1 + 3 [H][H] → NC1CCC(c2ccccc2)C1 + 2 O | reduction of the nitro group with hydrogen | -102.1 |